Computed isomers (isolated molecules, 298.15 K)

C15H22N4O3 (±0.3 kcal/mol)

isomer: ΔH relative to the lowest isomer listed (kcal/mol)
CC(=O)N[C@H]1CCC[C@H](Oc2ccncn2)[C@H]2COCN[C@@H]21: 4.8
CC(=O)N[C@H]1CCC[C@H](Oc2ccncn2)[C@H]2COCN[C@H]21: 4.5
CC(=O)N[C@H]1CCC[C@H](Oc2ccncn2)[C@@H]2COCN[C@@H]21: 1.9
CC(=O)N[C@H]1CCC[C@H](Oc2ccncn2)[C@@H]2COCN[C@H]21: 0.0

C16H28N4O2S (±0.3 kcal/mol)

CC(=O)N[C@H]1CCC[C@H]2NC[C@H](NC(=O)N3CCCC3)SC[C@H]21: 2.4
CC(=O)N[C@H]1CCC[C@H]2NC[C@@H](NC(=O)N3CCCC3)SC[C@@H]21: 1.7
CC(=O)N[C@H]1CCC[C@H]2NC[C@H](NC(=O)N3CCCC3)SC[C@@H]21: 0.9
CC(=O)N[C@H]1CCC[C@H]2NC[C@@H](NC(=O)N3CCCC3)SC[C@H]21: 0.0

C8H18ClN3O4S (±0.3 kcal/mol)

CO[C@]1(OC[C@H](N)S(N)(=O)=O)C[C@H](Cl)[C@H](N)C1: 2.6
CO[C@]1(OC[C@H](N)S(N)(=O)=O)C[C@H](N)[C@@H](Cl)C1: 1.6
CO[C@]1(OC[C@@H](N)S(N)(=O)=O)C[C@H](N)[C@@H](Cl)C1: 1.2
CO[C@]1(OC[C@H](N)S(N)(=O)=O)C[C@@H](N)[C@H](Cl)C1: 0.0

C12H12O4S (±0.7 kcal/mol)

C=C/C=C(\Oc1ccccc1)C(=O)S(C)(=O)=O: 39.6
Cc1ccc(S(C)(=O)=O)c(Oc2ccoc2)c1: 28.7
COc1ccc(-c2ccc(S(C)(=O)=O)o2)cc1: 24.8
C=C/C=C(\C(=O)Oc1ccccc1)S(C)(=O)=O: 23.2
COC(=O)[C@H]1CS[C@H]1C(=O)Oc1ccccc1: 0.0

C7H13NOS (±0.2 kcal/mol)

CS[C@@H]1C[C@@H](NC(C)=O)C1: 0.5
CS[C@@H]1C[C@H](NC(C)=O)C1: 0.0

C7H15NOS (±0.2 kcal/mol)

CN(C)[C@H]1CCC[C@@H](S)O1: 0.4
CN(C)[C@H]1CCC[C@H](S)O1: 0.0

C6H12N2O3 (±0.5 kcal/mol)

CC(=O)N[C@H](C)CC[N+](=O)[O-]: 60.0
NC[C@H](CO)C(=O)NCC=O: 14.1
NCCC(=O)C[C@H](O)C(N)=O: 2.4
NC(=O)CN(C=O)CCCO: 0.4
CC(=O)NCC(=O)N(C)CO: 0.0

C6H12 (±0.16 kcal/mol)

C/C=C\C(C)C: 1.3
C/C=C/C(C)C: 0.0